Proton affinities, calculated (isolated molecules, 298.15 K, ±2 kJ/mol)

NC(=O)OC(=O)CC(=O)O:

ion formed	atom	proton affinity (kJ/mol)
NC(=[OH+])OC(=O)CC(=O)O	O	857.0
NC(=O)OC(=O)CC(O)=[OH+]	O	846.4
NC(=O)OC(=[OH+])CC(=O)O	O	842.4

Nc1ccc(OC(=O)CC(=O)O)cc1:

ion formed	atom	proton affinity (kJ/mol)
[NH3+]c1ccc(OC(=O)CC(=O)O)cc1	N	883.5
Nc1ccc(OC(=[OH+])CC(=O)O)cc1	O	876.9

O=C(O)CC(=O)OB(O)O:

ion formed	atom	proton affinity (kJ/mol)
O=C(O)CC(=[OH+])OB(O)O	O	835.2
O=C(CC(O)=[OH+])OB(O)O	O	807.5

O=C(O)CC(=O)OC(F)F:

ion formed	atom	proton affinity (kJ/mol)
O=C(CC(O)=[OH+])OC(F)F	O	812.6
O=C(O)CC(=[OH+])OC(F)F	O	811.2

O=C(O)CC(=O)OC1CC1:

ion formed	atom	proton affinity (kJ/mol)
O=C(O)CC(=[OH+])OC1CC1	O	865.8

O=C(O)CC(=O)OC1CCC1:

ion formed	atom	proton affinity (kJ/mol)
O=C(O)CC(=[OH+])OC1CCC1	O	874.2

O=C(O)CC(=O)OC1CO1:

ion formed	atom	proton affinity (kJ/mol)
O=C(O)CC(=[OH+])OC1CO1	O	849.6
O=C(O)CC(=O)OC1C[OH+]1	O	823.0

O=C(O)CC(=O)OCc1ccccc1:

ion formed	atom	proton affinity (kJ/mol)
O=C(O)CC(=[OH+])OCc1ccccc1	O	875.9